Enthalpies of isomers (calculated, isolated molecules, 298.15 K)

C9H15NO2 (±0.01 eV):

| isomer | enthalpy above the lowest of these (eV) |
| --- | --- |
| O=C(O)[C@H]1CN[C@H]2CCC[C@H]2C1 | 0.055 |
| O=C(O)[C@H]1CN[C@H]2CCC[C@@H]2C1 | 0.044 |
| O=C(O)[C@H]1CN[C@@H]2CCC[C@H]2C1 | 0.041 |
| O=C(O)[C@H]1CN[C@@H]2CCC[C@@H]2C1 | 0.000 |

C19H29NO (±0.013 eV):

| isomer | enthalpy above the lowest of these (eV) |
| --- | --- |
| C[C@H](O)c1cc(C(C)(C)C)cc2c1[C@H]1[C@@H](N(C)C)CC[C@H]21 | 1.537 |
| C[C@H](O)c1cc(C(C)(C)C)cc2c1[C@@H]1[C@H]2CC[C@H]1N(C)C | 0.238 |
| C[C@H](O)c1cc(C(C)(C)C)cc2c1[C@H]1[C@@H]2CC[C@H]1N(C)C | 0.000 |

C7H13O4PS (±0.01 eV):

| isomer | enthalpy above the lowest of these (eV) |
| --- | --- |
| CP(C)C(=O)/C=C\[C@H](O)S(C)(=O)=O | 0.022 |
| CP(C)C(=O)/C=C/[C@H](O)S(C)(=O)=O | 0.000 |

C9H13NOSi (±0.01 eV):

| isomer | enthalpy above the lowest of these (eV) |
| --- | --- |
| COc1ccc([C@H]2N[C@H]2[SiH3])cc1 | 0.002 |
| COc1ccc([C@H]2N[C@@H]2[SiH3])cc1 | 0.000 |

C14H9N3 (±0.03 eV):

| isomer | enthalpy above the lowest of these (eV) |
| --- | --- |
| C(#Cc1ccc2nc[nH]c2n1)c1ccccc1 | 1.661 |
| N#Cc1nc2ccc(-c3ccccc3)cc2[nH]1 | 0.352 |
| N#Cc1ccc2nc(-c3ccccc3)[nH]c2c1 | 0.000 |

C10H15F2NO (±0.03 eV):

| isomer | enthalpy above the lowest of these (eV) |
| --- | --- |
| C=C[C@H](C[C@@H](C=C)C(F)F)NC(C)=O | 0.455 |
| N#C[C@H]1CCC[C@H](OCCC(F)F)C1 | 0.000 |

C13H19O3P (±0.03 eV):

| isomer | enthalpy above the lowest of these (eV) |
| --- | --- |
| C[C@H](CP(C)C)OC(=O)COc1ccccc1 | 0.076 |
| COc1ccc([C@H](CP(C)C)OC(C)=O)cc1 | 0.000 |

C16H15Cl (±0.012 eV):

| isomer | enthalpy above the lowest of these (eV) |
| --- | --- |
| C/C(=C\c1ccc(Cl)cc1)Cc1ccccc1 | 0.012 |
| C/C(=C/c1ccc(Cl)cc1)Cc1ccccc1 | 0.000 |